**Wheel of single atoms of Cl, Na and O, Na8Cl8O10, computed**

Start (Å):
O 6.47 2.43 -0.10
Na 5.29 4.40 0.04
O 3.57 6.19 0.07
O 1.21 6.80 0.04
Cl -1.25 6.80 0.05
Na -3.59 6.22 0.06
Na -5.28 4.50 -0.02
Cl -6.37 2.51 0.05
O -7.12 0.02 -0.00
Cl -6.41 -2.45 -0.01
Cl -5.35 -4.46 -0.04
O -3.56 -6.24 -0.01
Cl -1.21 -6.71 0.14
Na 1.22 -6.85 -0.09
O 3.66 -6.34 -0.06
Na 5.29 -4.46 -0.04
O 6.51 -2.39 0.09
Cl -4.77 -0.05 -0.05
O -2.37 0.06 -0.00
Na -0.03 -0.03 0.08
Na 2.51 0.06 -0.07
Na 4.65 0.02 0.04
Cl -0.15 -4.76 0.02
O 0.04 -2.28 -0.04
Cl 0.14 2.36 -0.04
O 0.07 4.67 -0.00

Relaxed: Na8Cl8O10
Energy released: 2904 kJ/mol, ±2%

Heated to 2200 K, 1.5 ps at each temperature: Na8Cl6O8, O2 (oxygen) and Cl2